## Enthalpies of homolysis of COC(=O)C(CC=O)C(=O)NCC1CC1 (calculated, isolated molecules, 298.15 K, machine-learned potential, ±0.6 kcal/mol)

bond: radicals formed, enthalpy of homolysis (kcal/mol)
- N-H: COC(=O)C(CC=O)C(=O)[N]CC1CC1 + [H] (hydrogen atom), 110.1
- C-H: COC(=O)C(CC=O)C(=O)NCC1[CH]C1 + [H] (hydrogen atom), 109.2
- C-H: COC(=O)C(CC=O)C(=O)NC[C]1CC1 + [H] (hydrogen atom), 107.4
- C-O: C[O] (methoxy radical) + O=[C]C(CC=O)C(=O)NCC1CC1, 101.3
- C-N: COC(=O)C([C]=O)CC=O + [NH]CC1CC1, 100.7
- C-H: [CH2]OC(=O)C(CC=O)C(=O)NCC1CC1 + [H] (hydrogen atom), 100.2
- C-N: COC(=O)C(CC=O)C([NH])=O + [CH2]C1CC1, 96.3
- C-H: COC(=O)C(CC=O)C(=O)N[CH]C1CC1 + [H] (hydrogen atom), 93.0
- C-C: [CH2]NC(=O)C(CC=O)C(=O)OC + [CH]1CC1, 92.4
- C-H: COC(=O)C([CH]C=O)C(=O)NCC1CC1 + [H] (hydrogen atom), 91.9
- C-H: COC(=O)C(C[C]=O)C(=O)NCC1CC1 + [H] (hydrogen atom), 90.7
- C-H: COC(=O)[C](CC=O)C(=O)NCC1CC1 + [H] (hydrogen atom), 90.1
- C-O: [CH3] (methyl radical) + [O]C(=O)C(CC=O)C(=O)NCC1CC1, 89.7
- C-C: CO[C]=O + O=CC[CH]C(=O)NCC1CC1, 89.2
- C-C: [CH2]C(C(=O)NCC1CC1)C(=O)OC + [CH]=O (formyl radical), 86.2
- C-C: COC(=O)[CH]CC=O + O=[C]NCC1CC1, 83.1
- C-C: COC(=O)[CH]C(=O)NCC1CC1 + [CH2]C=O, 76.0